## Vibrations (computed, gas phase, harmonic)

### C=C[C@H](O/C=C/C#N)C(C)=O, C8H9NO2

Frequencies (harmonic, cm-1): 46, 56, 96, 108, 132, 153, 195, 203, 225, 262, 325, 431, 475, 502, 517, 548, 616, 638, 674, 797, 851, 924, 955, 970, 980, 1018, 1027, 1051, 1058, 1128, 1240, 1266, 1286, 1309, 1314, 1359, 1369, 1398, 1449, 1469, 1478, 1677, 1693, 1784, 2277, 3052, 3055, 3128, 3160, 3174, 3181, 3213, 3226, 3254
Zero-point energy: 96.9 kcal/mol
Entropy at 298.15 K (vibrations below 60 cm^-1 counted as 60): 452.0 J/(mol K)
Rotational constants (GHz): 2.271, 0.545, 0.512

### C=C[C@H](O/C=C/C#N)OC(F)(F)F, C7H6F3NO2

Frequencies (harmonic, cm-1): 20, 35, 66, 72, 96, 121, 175, 202, 237, 260, 344, 368, 436, 481, 505, 521, 545, 573, 622, 647, 697, 768, 822, 902, 949, 980, 987, 1009, 1021, 1046, 1072, 1134, 1199, 1220, 1272, 1295, 1311, 1324, 1357, 1398, 1425, 1457, 1700, 1704, 2279, 3114, 3167, 3187, 3198, 3216, 3264
Zero-point energy: 79.8 kcal/mol
Entropy at 298.15 K (vibrations below 60 cm^-1 counted as 60): 477.5 J/(mol K)
Rotational constants (GHz): 1.162, 0.447, 0.378

### C=C[C@H](O/C=C\C#N)[N+](=O)[O-], C6H6N2O3

Frequencies (harmonic, cm-1): 25, 39, 63, 82, 95, 172, 235, 290, 324, 349, 405, 431, 502, 573, 615, 669, 738, 778, 804, 896, 930, 945, 972, 974, 1006, 1102, 1197, 1204, 1274, 1305, 1311, 1350, 1387, 1432, 1472, 1633, 1698, 1708, 2281, 3096, 3158, 3186, 3193, 3238, 3256
Zero-point energy: 74.9 kcal/mol
Entropy at 298.15 K (vibrations below 60 cm^-1 counted as 60): 443.0 J/(mol K)
Rotational constants (GHz): 1.900, 0.650, 0.540

### C=C[C@H](O/C=C\C#N)c1ccc(OC)cc1, C13H13NO2

Frequencies (harmonic, cm-1): 18, 25, 49, 73, 77, 92, 130, 159, 187, 210, 252, 267, 302, 335, 346, 380, 422, 441, 478, 534, 574, 579, 584, 640, 648, 723, 744, 766, 797, 824, 850, 865, 931, 944, 947, 961, 985, 1000, 1016, 1024, 1032, 1081, 1126, 1137, 1156, 1183, 1193, 1214, 1232, 1275, 1288, 1304, 1322, 1340, 1355, 1376, 1435, 1452, 1458, 1480, 1507, 1517, 1554, 1632, 1664, 1689, 1694, 2274, 3009, 3024, 3093, 3160, 3162, 3169, 3174, 3177, 3187, 3209, 3223, 3239, 3258
Zero-point energy: 144.7 kcal/mol
Entropy at 298.15 K (vibrations below 60 cm^-1 counted as 60): 528.6 J/(mol K)
Rotational constants (GHz): 0.956, 0.261, 0.234